Conformers, computed (gas phase, atoms numbered as in the SMILES, hydrogens last, ±0.4 kJ/mol)

FC/C=C/[C@H]1C[C@@H]1S:

conformer: shape | energy above the lowest (kJ/mol)
1: F1-C2-C3-C4 120°; C3-C4-C5-C6 21°; C6-C7-S8-H17 75° | 0.00
2: F1-C2-C3-C4 -121°; C3-C4-C5-C6 13°; C6-C7-S8-H17 -147° | 0.03
3: F1-C2-C3-C4 -123°; C3-C4-C5-C6 16°; C6-C7-S8-H17 73° | 0.54
4: F1-C2-C3-C4 -119°; C3-C4-C5-C6 -92°; C6-C7-S8-H17 74° | 1.04
5: F1-C2-C3-C4 121°; C3-C4-C5-C6 -89°; C6-C7-S8-H17 -144° | 1.69

17
FC/C=C/[C@H]1C[C@@H]1S conformer 1, 0.00 kJ/mol
F 0.480 3.549 0.512
C 0.059 2.882 -0.637
C 0.370 1.432 -0.521
C -0.570 0.487 -0.560
C -0.327 -0.968 -0.445
C 0.926 -1.516 0.167
C -0.369 -1.603 0.927
S -1.235 -3.150 1.067
H -1.011 3.050 -0.745
H 0.586 3.340 -1.474
H 1.414 1.167 -0.411
H -1.607 0.788 -0.678
H -0.770 -1.572 -1.227
H 1.318 -2.433 -0.245
H 1.661 -0.819 0.541
H -0.494 -0.919 1.753
H -0.430 -3.714 1.976

17
FC/C=C/[C@H]1C[C@@H]1S conformer 2, 0.03 kJ/mol
F 1.625 3.055 1.689
C 0.452 2.638 1.064
C 0.494 1.170 0.832
C 0.387 0.631 -0.384
C 0.346 -0.814 -0.691
C 0.131 -1.847 0.372
C -0.979 -1.539 -0.593
S -1.406 -2.816 -1.753
H -0.369 2.917 1.725
H 0.362 3.183 0.126
H 0.615 0.545 1.709
H 0.297 1.297 -1.238
H 0.955 -1.125 -1.530
H 0.644 -2.789 0.251
H -0.002 -1.525 1.393
H -1.806 -0.965 -0.200
H -1.746 -2.016 -2.771

17
FC/C=C/[C@H]1C[C@@H]1S conformer 3, 0.54 kJ/mol
F -0.018 -0.511 3.862
C -0.064 0.491 2.896
C -0.160 -0.115 1.541
C 0.726 0.134 0.576
C 0.660 -0.382 -0.808
C -0.596 -0.957 -1.387
C -0.124 0.394 -1.845
S 0.635 0.595 -3.440
H 0.838 1.093 2.996
H -0.935 1.105 3.124
H -0.999 -0.777 1.366
H 1.570 0.781 0.799
H 1.582 -0.808 -1.182
H -1.483 -0.980 -0.771
H -0.491 -1.777 -2.080
H -0.666 1.251 -1.472
H -0.476 0.463 -4.175

17
FC/C=C/[C@H]1C[C@@H]1S conformer 4, 1.04 kJ/mol
F 3.041 1.746 -0.843
C 1.812 1.734 -1.501
C 0.781 1.102 -0.636
C 0.120 -0.000 -0.990
C -0.912 -0.687 -0.181
C -0.511 -1.801 0.755
C -0.996 -0.488 1.305
S -2.632 -0.350 1.989
H 1.568 2.772 -1.725
H 1.939 1.183 -2.432
H 0.578 1.589 0.311
H 0.345 -0.456 -1.950
H -1.860 -0.843 -0.679
H -1.171 -2.650 0.837
H 0.545 -2.004 0.853
H -0.253 0.154 1.753
H -2.392 -1.001 3.134

FC/C=C\[C@H]1C[C@@H]1S:

1: F1-C2-C3-C4 -126°; C3-C4-C5-C6 150°; C6-C7-S8-H17 -145° | 0.00
2: F1-C2-C3-C4 -114°; C3-C4-C5-C6 51°; C6-C7-S8-H17 74° | 5.98
3: F1-C2-C3-C4 -135°; C3-C4-C5-C6 -149°; C6-C7-S8-H17 78° | 8.27
4: F1-C2-C3-C4 137°; C3-C4-C5-C6 47°; C6-C7-S8-H17 72° | 8.49
5: F1-C2-C3-C4 129°; C3-C4-C5-C6 72°; C6-C7-S8-H17 -144° | 9.47

17
FC/C=C\[C@H]1C[C@@H]1S conformer 1, 0.00 kJ/mol
F -3.166 -0.754 -1.639
C -1.929 -1.184 -1.162
C -1.764 -0.747 0.251
C -0.742 -0.036 0.739
C 0.425 0.471 -0.000
C 1.081 1.745 0.470
C 1.772 0.435 0.690
S 3.249 0.147 -0.255
H -1.924 -2.271 -1.241
H -1.166 -0.776 -1.821
H -2.557 -1.049 0.923
H -0.753 0.199 1.799
H 0.462 0.295 -1.065
H 1.484 2.399 -0.288
H 0.658 2.237 1.333
H 1.785 0.056 1.702
H 3.085 -1.169 -0.436

17
FC/C=C\[C@H]1C[C@@H]1S conformer 2, 5.98 kJ/mol
F -2.224 0.520 2.092
C -1.209 -0.434 1.999
C 0.117 0.242 1.953
C 0.945 0.235 0.905
C 0.683 -0.390 -0.418
C -0.586 -0.119 -1.177
C 0.705 0.497 -1.636
S 1.553 -0.132 -3.065
H -1.395 -1.029 1.110
H -1.291 -1.067 2.882
H 0.417 0.763 2.854
H 1.905 0.728 1.010
H 1.119 -1.370 -0.572
H -1.307 0.546 -0.724
H -0.993 -0.918 -1.778
H 0.833 1.553 -1.444
H 0.729 0.375 -3.990

17
FC/C=C\[C@H]1C[C@@H]1S conformer 3, 8.27 kJ/mol
F 0.145 -0.786 3.468
C -0.117 -0.086 2.295
C -1.018 -0.892 1.425
C -0.844 -1.063 0.112
C 0.300 -0.508 -0.662
C 0.125 -0.129 -2.103
C 0.295 0.947 -1.069
S 1.841 1.811 -0.901
H -0.588 0.855 2.584
H 0.835 0.130 1.814
H -1.872 -1.338 1.918
H -1.574 -1.646 -0.438
H 1.276 -0.899 -0.403
H 0.949 -0.304 -2.777
H -0.862 -0.242 -2.529
H -0.584 1.509 -0.792
H 1.692 2.640 -1.941

17
FC/C=C\[C@H]1C[C@@H]1S conformer 4, 8.49 kJ/mol
F 0.304 -0.197 3.612
C 0.520 -0.424 2.256
C -0.780 -0.772 1.613
C -1.217 -0.322 0.435
C -0.486 0.592 -0.480
C 0.957 0.373 -0.840
C -0.115 0.089 -1.853
S -0.383 1.200 -3.215
H 0.960 0.476 1.836
H 1.236 -1.245 2.185
H -1.403 -1.449 2.185
H -2.197 -0.642 0.099
H -0.810 1.626 -0.462
H 1.575 1.243 -1.002
H 1.457 -0.485 -0.414
H -0.337 -0.951 -2.049
H 0.720 0.890 -3.907

FC/C=C/[C@H]1C[C@H]1c1ccco1:

1: F1-C2-C3-C4 120°; C3-C4-C5-C6 144°; C6-C7-C8-C9 -24° | 0.00
2: F1-C2-C3-C4 -118°; C3-C4-C5-C6 145°; C6-C7-C8-C9 -24° | 0.82
3: F1-C2-C3-C4 -121°; C3-C4-C5-C6 5°; C6-C7-C8-C9 -25° | 4.03
4: F1-C2-C3-C4 -2°; C3-C4-C5-C6 12°; C6-C7-C8-C9 -21° | 6.57
5: F1-C2-C3-C4 1°; C3-C4-C5-C6 -110°; C6-C7-C8-C9 -12° | 8.93